## Calculated enthalpies of homolysis (gas phase, 298.15 K, from a machine-learned potential, ±0.02 eV)

### c1nsc2c1CNCN2

bond: radicals formed; enthalpy of homolysis (eV)
- C-H: [c]1nsc2c1CNCN2 + [H]; 4.744
- N-H: c1nsc2c1C[N]CN2 + [H]; 4.240
- C-H: [CH]1NCc2cnsc2N1 + [H]; 3.935
- C-H: [CH]1NCNc2sncc21 + [H]; 3.629
- N-H: c1nsc2c1CNC[N]2 + [H]; 3.614

### c1nsc2c1CNCS2

- C-H: [c]1nsc2c1CNCS2 + [H]; 4.757
- N-H: c1nsc2c1C[N]CS2 + [H]; 4.213
- C-H: [CH]1NCc2cnsc2S1 + [H]; 3.996
- C-H: [CH]1NCSc2sncc21 + [H]; 3.549

### c1nsc2c1NCC2

- C-H: [c]1nsc2c1NCC2 + [H]; 4.808
- C-H: [CH]1Cc2sncc2N1 + [H]; 3.942
- C-H: [CH]1CNc2cnsc21 + [H]; 3.563
- N-H: c1nsc2c1[N]CC2 + [H]; 3.557

### c1nsc2c1OCC2

- C-H: [c]1nsc2c1OCC2 + [H]; 4.850
- C-H: [CH]1Cc2sncc2O1 + [H]; 4.102
- C-H: [CH]1COc2cnsc21 + [H]; 3.603

### c1occ2c1CCCC2

- C-H: [c]1occ2c1CCCC2 + [H]; 5.170
- C-H: [CH]1CCc2cocc2C1 + [H]; 4.292
- C-H: [CH]1CCCc2cocc21 + [H]; 3.786

### c1occ2c1CCCN2

- C-H: [c]1occ2c1NCCC2 + [H]; 5.215
- C-H: [c]1occ2c1CCCN2 + [H]; 5.162
- C-H: [CH]1CNc2cocc2C1 + [H]; 4.351
- C-H: [CH]1CCc2cocc2N1 + [H]; 3.935
- C-H: [CH]1CCNc2cocc21 + [H]; 3.781
- N-H: c1occ2c1CCC[N]2 + [H]; 3.603

### c1occ2c1CCCO2

- C-H: [c]1occ2c1OCCC2 + [H]; 5.249
- C-H: [c]1occ2c1CCCO2 + [H]; 5.158
- C-H: [CH]1COc2cocc2C1 + [H]; 4.350
- C-H: [CH]1CCc2cocc2O1 + [H]; 4.148
- C-H: [CH]1CCOc2cocc21 + [H]; 3.813

### c1occ2c1CCN2

- C-H: [c]1occ2c1NCC2 + [H]; 5.227
- C-H: [c]1occ2c1CCN2 + [H]; 5.165
- C-H: [CH]1Cc2cocc2N1 + [H]; 3.967
- C-H: [CH]1CNc2cocc21 + [H]; 3.796
- N-H: c1occ2c1CC[N]2 + [H]; 3.560